**Conformers (calculated, gas phase, atoms numbered as in the SMILES, hydrogens last, machine-learned potential, ±0.4 kJ/mol)**

**CC(=O)NC[P@@](C)[C@H]1CCS[C@]1(CCO)S(N)(=O)=O**

conformer  shape                                                                                                                                                           ΔE (kJ/mol)
1          C1-C2-N4-C5 180°; C2-N4-C5-P6 -101°; N4-C5-P6-C7 58°; C5-P6-C8-C9 -176°; S11-C12-C13-C14 -53°; hydrogen bond N17-H···O15 1.93 Å                                 0.0
2          C1-C2-N4-C5 -179°; C2-N4-C5-P6 126°; N4-C5-P6-C7 164°; C5-P6-C8-C9 57°; S11-C12-C13-C14 56°                                                                     0.0
3          C1-C2-N4-C5 178°; C2-N4-C5-P6 -106°; N4-C5-P6-C7 66°; C5-P6-C8-C9 51°; S11-C12-C13-C14 49°                                                                      0.2
4          C1-C2-N4-C5 176°; C2-N4-C5-P6 93°; N4-C5-P6-C7 -40°; C5-P6-C8-C9 178°; S11-C12-C13-C14 -55°; hydrogen bond N4-H···O19 1.98 Å; hydrogen bond N17-H···O15 2.13 Å  5.6
5          C1-C2-N4-C5 -176°; C2-N4-C5-P6 100°; N4-C5-P6-C7 -50°; C5-P6-C8-C9 57°; S11-C12-C13-C14 53°                                                                     6.0

**C=CC/C=C(/C1CC1)[N+](=O)[O-]**

conformer  shape                                                                    ΔE (kJ/mol)
1          C1-C2-C3-C4 113°; C2-C3-C4-C5 99°; C4-C5-C6-C7 34°; C4-C5-N9-O10 137°    0.0
2          C1-C2-C3-C4 -12°; C2-C3-C4-C5 110°; C4-C5-C6-C7 103°; C4-C5-N9-O10 137°  3.0
3          C1-C2-C3-C4 117°; C2-C3-C4-C5 131°; C4-C5-C6-C7 -103°; C4-C5-N9-O10 46°  3.2
4          C1-C2-C3-C4 -14°; C2-C3-C4-C5 127°; C4-C5-C6-C7 -33°; C4-C5-N9-O10 48°   3.6

**C[Si](C)(C)C(=O)CCC(=O)CC#N**

conformer  shape                                                                                           ΔE (kJ/mol)
1          C1-Si2-C5-O6 165°; Si2-C5-C7-C8 -177°; C5-C7-C8-C9 62°; C7-C8-C9-O10 38°; C8-C9-C11-C12 -43°    0.0
2          C1-Si2-C5-O6 96°; Si2-C5-C7-C8 175°; C5-C7-C8-C9 -62°; C7-C8-C9-O10 -36°; C8-C9-C11-C12 44°     0.1
3          C1-Si2-C5-O6 -157°; Si2-C5-C7-C8 176°; C5-C7-C8-C9 -63°; C7-C8-C9-O10 -41°; C8-C9-C11-C12 172°  4.4
4          C1-Si2-C5-O6 134°; Si2-C5-C7-C8 -179°; C5-C7-C8-C9 -64°; C7-C8-C9-O10 -41°; C8-C9-C11-C12 172°  4.7